Conformers (calculated, gas phase, atoms numbered as in the SMILES, hydrogens last, machine-learned potential, ±0.1 kcal/mol)

**CO/C(C[Si](C)(C)C)=N/CC(F)F**

| conformer | shape | ΔE (kcal/mol) |
| --- | --- | --- |
| 1 | C1-O2-C3-C4 177°; O2-C3-C4-Si5 -87°; C3-C4-Si5-C6 178°; C3-N9-C10-C11 110°; N9-C10-C11-F12 173° | 0.00 |
| 2 | C1-O2-C3-C4 -175°; O2-C3-C4-Si5 88°; C3-C4-Si5-C6 -23°; C3-N9-C10-C11 131°; N9-C10-C11-F12 -68° | 0.10 |
| 3 | C1-O2-C3-C4 -178°; O2-C3-C4-Si5 81°; C3-C4-Si5-C6 176°; C3-N9-C10-C11 -164°; N9-C10-C11-F12 69° | 0.31 |

**C[Si](C)(C)/C=C/OC[Si](C)(C)C**

| conformer | shape | ΔE (kcal/mol) |
| --- | --- | --- |
| 1 | C1-Si2-C5-C6 119°; C5-C6-O7-C8 0°; C6-O7-C8-Si9 180°; O7-C8-Si9-C10 -180° | 0.00 |
| 2 | C1-Si2-C5-C6 1°; C5-C6-O7-C8 1°; C6-O7-C8-Si9 90°; O7-C8-Si9-C10 -61° | 1.61 |
| 3 | C1-Si2-C5-C6 115°; C5-C6-O7-C8 0°; C6-O7-C8-Si9 87°; O7-C8-Si9-C10 -75° | 1.61 |
| 4 | C1-Si2-C5-C6 119°; C5-C6-O7-C8 179°; C6-O7-C8-Si9 -177°; O7-C8-Si9-C10 59° | 2.19 |
| 5 | C1-Si2-C5-C6 0°; C5-C6-O7-C8 168°; C6-O7-C8-Si9 -83°; O7-C8-Si9-C10 63° | 2.83 |